# Conformers (calculated, isolated molecules, atoms numbered as in the SMILES, hydrogens last, ±0.4 kJ/mol)

## O[C@@H](Nc1ccccc1)c1ccccc1

| conformer | shape | ΔE (kJ/mol) |
| --- | --- | --- |
| 1 | H16-O1-C2-N3 -36°; O1-C2-N3-C4 -84°; C2-N3-C4-C5 24°; O1-C2-C10-C11 176° | 0.00 |
| 2 | H16-O1-C2-N3 -48°; O1-C2-N3-C4 -79°; C2-N3-C4-C5 -158°; O1-C2-C10-C11 -72° | 2.46 |
| 3 | H16-O1-C2-N3 -84°; O1-C2-N3-C4 -156°; C2-N3-C4-C5 -24°; O1-C2-C10-C11 76° | 4.64 |

## OCc1cccc(Cl)c1

| conformer | shape | ΔE (kJ/mol) |
| --- | --- | --- |
| 1 | H10-O1-C2-C3 58°; O1-C2-C3-C4 42° | 0.00 |
| 2 | H10-O1-C2-C3 179°; O1-C2-C3-C4 -179° | 2.96 |
| 3 | H10-O1-C2-C3 -179°; O1-C2-C3-C4 4° | 3.09 |

16
OCc1cccc(Cl)c1 conformer 1, 0.00 kJ/mol
O 0.73 1.69 2.24
C -0.45 1.14 1.68
C -0.18 0.27 0.48
C 0.89 -0.63 0.48
C 1.12 -1.44 -0.62
C 0.29 -1.38 -1.73
C -0.78 -0.49 -1.72
Cl -1.82 -0.39 -3.10
C -1.02 0.34 -0.63
H 1.17 2.20 1.55
H -1.17 1.92 1.42
H -0.89 0.54 2.48
H 1.54 -0.67 1.34
H 1.95 -2.13 -0.62
H 0.46 -2.00 -2.60
H -1.85 1.03 -0.65

16
OCc1cccc(Cl)c1 conformer 2, 2.96 kJ/mol
O -1.47 2.00 -1.21
C -0.26 1.33 -1.48
C 0.01 0.31 -0.40
C 1.18 -0.44 -0.46
C 1.44 -1.39 0.52
C 0.54 -1.60 1.56
C -0.62 -0.84 1.60
Cl -1.75 -1.09 2.89
C -0.90 0.11 0.63
H -1.61 2.66 -1.90
H 0.58 2.04 -1.51
H -0.30 0.83 -2.45
H 1.88 -0.29 -1.27
H 2.35 -1.98 0.47
H 0.73 -2.34 2.32
H -1.80 0.69 0.68

16
OCc1cccc(Cl)c1 conformer 3, 3.09 kJ/mol
O 1.22 1.36 -2.12
C 1.18 1.45 -0.71
C 0.30 0.37 -0.16
C -0.28 -0.59 -0.98
C -1.09 -1.58 -0.42
C -1.33 -1.62 0.94
C -0.74 -0.65 1.75
Cl -1.03 -0.68 3.46
C 0.06 0.34 1.22
H 1.79 2.05 -2.45
H 0.80 2.43 -0.39
H 2.19 1.34 -0.29
H -0.09 -0.56 -2.04
H -1.53 -2.33 -1.06
H -1.95 -2.39 1.38
H 0.50 1.08 1.87

## C=C/C=C(\CC=C)C(=O)c1ccc(C#N)cc1

| conformer | shape | ΔE (kJ/mol) |
| --- | --- | --- |
| 1 | C1-C2-C3-C4 -180°; C3-C4-C5-C6 -83°; C4-C5-C6-C7 123°; C3-C4-C8-O9 153°; C4-C8-C10-C11 -38° | 0.00 |
| 2 | C1-C2-C3-C4 -179°; C3-C4-C5-C6 -87°; C4-C5-C6-C7 11°; C3-C4-C8-O9 -155°; C4-C8-C10-C11 39° | 0.10 |
| 3 | C1-C2-C3-C4 -179°; C3-C4-C5-C6 -99°; C4-C5-C6-C7 -109°; C3-C4-C8-O9 -152°; C4-C8-C10-C11 38° | 0.19 |
| 4 | C1-C2-C3-C4 179°; C3-C4-C5-C6 110°; C4-C5-C6-C7 -119°; C3-C4-C8-O9 156°; C4-C8-C10-C11 145° | 0.62 |
| 5 | C1-C2-C3-C4 -178°; C3-C4-C5-C6 79°; C4-C5-C6-C7 113°; C3-C4-C8-O9 -158°; C4-C8-C10-C11 -142° | 2.64 |

## C=C/C=C/C(=O)C(=O)OC

| conformer | shape | ΔE (kJ/mol) |
| --- | --- | --- |
| 1 | C1-C2-C3-C4 180°; C3-C4-C5-O6 0°; C4-C5-C7-O8 -1°; C5-C7-O9-C10 180° | 0.00 |
| 2 | C1-C2-C3-C4 -180°; C3-C4-C5-O6 179°; C4-C5-C7-O8 -44°; C5-C7-O9-C10 177° | 3.44 |
| 3 | C1-C2-C3-C4 25°; C3-C4-C5-O6 0°; C4-C5-C7-O8 -1°; C5-C7-O9-C10 -180° | 12.87 |

18
C=C/C=C/C(=O)C(=O)OC conformer 1, 0.00 kJ/mol
C 1.38 -3.57 2.05
C 1.32 -2.68 1.05
C 0.46 -1.51 1.10
C 0.38 -0.61 0.11
C -0.52 0.55 0.24
O -1.22 0.78 1.20
C -0.52 1.50 -0.96
O 0.18 1.33 -1.94
O -1.36 2.51 -0.80
C -1.40 3.44 -1.89
H 0.78 -3.44 2.95
H 2.02 -4.43 2.00
H 1.92 -2.82 0.16
H -0.15 -1.36 1.98
H 0.96 -0.70 -0.80
H -2.12 4.20 -1.61
H -0.41 3.87 -2.05
H -1.71 2.93 -2.80

18
C=C/C=C/C(=O)C(=O)OC conformer 2, 3.44 kJ/mol
C -0.78 -2.60 2.52
C -1.49 -1.75 1.77
C -0.86 -0.76 0.91
C -1.56 0.11 0.16
C -0.97 1.10 -0.74
O -1.65 1.85 -1.41
C 0.55 1.23 -0.82
O 1.27 1.23 0.15
O 0.96 1.39 -2.07
C 2.37 1.59 -2.21
H 0.30 -2.58 2.52
H -1.27 -3.33 3.15
H -2.57 -1.78 1.78
H 0.22 -0.72 0.91
H -2.64 0.10 0.16
H 2.67 2.50 -1.70
H 2.54 1.68 -3.28
H 2.91 0.74 -1.80

18
C=C/C=C/C(=O)C(=O)OC conformer 3, 12.87 kJ/mol
C 1.35 0.35 -3.50
C 0.03 0.24 -3.32
C -0.61 -0.11 -2.06
C -0.08 0.09 -0.84
C -0.82 -0.33 0.36
O -1.91 -0.86 0.35
C -0.11 -0.05 1.69
O 0.98 0.47 1.75
O -0.83 -0.43 2.73
C -0.21 -0.18 4.00
H 1.76 0.62 -4.46
H 2.05 0.16 -2.70
H -0.63 0.39 -4.16
H -1.60 -0.56 -2.10
H 0.88 0.57 -0.69
H -0.92 -0.54 4.74
H 0.73 -0.72 4.07
H -0.03 0.88 4.13

## C=C/C=C\C(=O)C(=O)OC

| conformer | shape | ΔE (kJ/mol) |
| --- | --- | --- |
| 1 | C1-C2-C3-C4 -180°; C3-C4-C5-O6 0°; C4-C5-C7-O8 0°; C5-C7-O9-C10 180° | 0.00 |
| 2 | C1-C2-C3-C4 179°; C3-C4-C5-O6 176°; C4-C5-C7-O8 91°; C5-C7-O9-C10 -176° | 13.84 |
| 3 | C1-C2-C3-C4 -47°; C3-C4-C5-O6 152°; C4-C5-C7-O8 -46°; C5-C7-O9-C10 177° | 20.54 |
| 4 | C1-C2-C3-C4 46°; C3-C4-C5-O6 -155°; C4-C5-C7-O8 -135°; C5-C7-O9-C10 179° | 22.87 |
| 5 | C1-C2-C3-C4 180°; C3-C4-C5-O6 9°; C4-C5-C7-O8 -43°; C5-C7-O9-C10 -10° | 25.48 |

18
C=C/C=C\C(=O)C(=O)OC conformer 1, 0.00 kJ/mol
C 3.32 0.37 2.42
C 2.23 0.10 1.70
C 1.66 1.09 0.80
C 0.58 0.96 0.01
C -0.26 -0.24 -0.09
O -0.11 -1.28 0.52
C -1.44 -0.10 -1.08
O -1.66 0.90 -1.71
O -2.16 -1.21 -1.14
C -3.27 -1.14 -2.04
H 3.75 -0.36 3.09
H 3.80 1.34 2.36
H 1.75 -0.87 1.76
H 2.18 2.04 0.77
H 0.27 1.79 -0.61
H -2.93 -0.94 -3.05
H -3.75 -2.11 -1.98
H -3.96 -0.36 -1.73

18
C=C/C=C\C(=O)C(=O)OC conformer 2, 13.84 kJ/mol
C -2.57 0.66 -1.26
C -1.29 0.37 -0.98
C -0.20 1.14 -1.56
C 1.13 1.03 -1.38
C 1.87 0.11 -0.50
O 3.08 0.07 -0.51
C 1.15 -0.83 0.45
O 0.82 -1.95 0.16
O 0.97 -0.26 1.64
C 0.37 -1.11 2.63
H -3.37 0.08 -0.84
H -2.83 1.47 -1.92
H -1.07 -0.46 -0.33
H -0.53 1.91 -2.26
H 1.79 1.68 -1.94
H 0.35 -0.52 3.54
H -0.64 -1.38 2.32
H 0.96 -2.01 2.75

18
C=C/C=C\C(=O)C(=O)OC conformer 3, 20.54 kJ/mol
C 1.57 -1.06 0.26
C 1.74 0.10 0.89
C 0.92 0.53 2.03
C -0.42 0.46 2.10
C -1.32 0.07 1.01
O -2.40 -0.44 1.21
C -0.96 0.47 -0.42
O -0.60 1.58 -0.71
O -1.17 -0.51 -1.29
C -0.91 -0.17 -2.65
H 2.21 -1.34 -0.57
H 0.81 -1.76 0.56
H 2.55 0.76 0.61
H 1.46 0.89 2.90
H -0.92 0.69 3.03
H 0.12 0.15 -2.76
H -1.10 -1.07 -3.22
H -1.57 0.64 -2.97

18
C=C/C=C\C(=O)C(=O)OC conformer 4, 22.87 kJ/mol
C -1.51 -1.28 0.58
C -1.24 -1.06 -0.71
C -1.46 0.22 -1.38
C -1.11 1.43 -0.92
C -0.34 1.73 0.30
O -0.44 2.79 0.87
C 0.69 0.73 0.84
O 0.79 0.44 2.00
O 1.48 0.30 -0.14
C 2.49 -0.63 0.29
H -1.34 -2.25 1.03
H -1.91 -0.50 1.21
H -0.90 -1.88 -1.33
H -1.98 0.18 -2.33
H -1.43 2.32 -1.46
H 3.11 -0.17 1.06
H 2.02 -1.52 0.69
H 3.08 -0.85 -0.59

## C=C[C@@H]1CO[C@@H](Cl)C1

| conformer | shape | ΔE (kJ/mol) |
| --- | --- | --- |
| 1 | C1-C2-C3-C4 -120° | 0.00 |
| 2 | C1-C2-C3-C4 124° | 4.88 |
| 3 | C1-C2-C3-C4 -8° | 6.03 |
| 4 | C1-C2-C3-C4 12° | 9.96 |

17
C=C[C@@H]1CO[C@@H](Cl)C1 conformer 1, 0.00 kJ/mol
C -1.56 -1.99 1.02
C -0.71 -0.97 1.08
C -0.13 -0.28 -0.10
C 1.41 -0.34 -0.14
O 1.88 0.96 -0.55
C 0.80 1.72 -0.94
Cl 0.45 1.50 -2.72
C -0.38 1.23 -0.13
H -1.96 -2.45 1.91
H -1.89 -2.38 0.07
H -0.40 -0.59 2.05
H -0.53 -0.72 -1.01
H 1.84 -0.54 0.84
H 1.77 -1.09 -0.85
H 1.06 2.77 -0.84
H -1.34 1.51 -0.55
H -0.29 1.65 0.87

17
C=C[C@@H]1CO[C@@H](Cl)C1 conformer 2, 4.88 kJ/mol
C -1.86 -0.64 -1.55
C -0.76 0.12 -1.53
C 0.01 0.50 -0.30
C 1.49 0.10 -0.39
O 1.91 -0.24 0.94
C 0.87 -0.03 1.82
Cl 0.95 1.65 2.54
C -0.40 -0.17 1.01
H -2.36 -0.86 -2.49
H -2.29 -1.05 -0.65
H -0.38 0.52 -2.46
H -0.05 1.58 -0.17
H 2.12 0.91 -0.76
H 1.64 -0.78 -1.01
H 0.97 -0.69 2.67
H -0.59 -1.23 0.86
H -1.27 0.29 1.48

17
C=C[C@@H]1CO[C@@H](Cl)C1 conformer 3, 6.03 kJ/mol
C -2.14 -0.30 -1.41
C -0.84 -0.04 -1.46
C 0.17 -0.30 -0.39
C -0.38 -0.75 0.97
O 0.50 -0.20 1.97
C 1.51 0.52 1.36
Cl 3.00 -0.52 1.13
C 0.98 0.94 0.01
H -2.79 -0.08 -2.24
H -2.61 -0.75 -0.54
H -0.44 0.40 -2.37
H 0.88 -1.05 -0.75
H -1.37 -0.35 1.16
H -0.40 -1.83 1.08
H 1.84 1.31 2.02
H 0.31 1.80 0.15
H 1.76 1.20 -0.70

17
C=C[C@@H]1CO[C@@H](Cl)C1 conformer 4, 9.96 kJ/mol
C -1.70 0.54 -1.56
C -1.41 0.85 -0.30
C -0.06 0.75 0.36
C 1.10 0.50 -0.59
O 1.18 -0.92 -0.71
C 0.99 -1.43 0.56
Cl 2.58 -1.46 1.48
C 0.01 -0.50 1.28
H -0.95 0.18 -2.25
H -2.71 0.62 -1.93
H -2.21 1.17 0.35
H 0.11 1.65 0.95
H 2.03 0.88 -0.18
H 0.96 0.90 -1.59
H 0.70 -2.47 0.49
H 0.34 -0.27 2.28
H -0.97 -0.99 1.35